Distorted molecules, calculated forces (eV/Å, ±0.009) and positions (Å). Atoms in the order of the SMILES, hydrogens last

O=C1CC(=O)N(CCl)C(=O)N1

Energy above the relaxed shape: 0.752 eV

Forces:
O1 -0.023 0.019 -0.043
C2 0.039 -0.027 0.068
C3 0.004 0.032 -0.015
C4 -0.384 0.108 0.217
O5 0.195 -0.058 0.011
N6 -0.663 -0.278 -1.114
C7 -0.336 -1.130 0.534
Cl8 1.609 2.599 0.698
C9 0.345 -0.245 -0.036
O10 -0.061 0.069 0.061
N11 -0.051 0.031 -0.050
H12 0.003 -0.002 -0.003
H13 -0.008 -0.012 -0.003
H14 -0.476 -0.491 -0.090
H15 -0.184 -0.613 -0.229
H16 -0.007 0.000 -0.008

Positions:
O1 1.492 -0.383 2.875
C2 0.943 -0.218 1.814
C3 -0.437 0.360 1.687
C4 -1.001 0.541 0.303
O5 -2.096 1.011 0.122
N6 -0.204 0.141 -0.770
C7 -0.772 0.210 -2.090
Cl8 -1.869 -1.568 -2.556
C9 1.060 -0.441 -0.655
O10 1.691 -0.804 -1.614
N11 1.557 -0.562 0.628
H12 -0.454 1.327 2.188
H13 -1.125 -0.279 2.240
H14 -1.470 1.036 -2.124
H15 0.025 0.297 -2.814
H16 2.479 -0.967 0.689

Bond to hydrogen, length, relaxed length, force on H away from its neighbour:
C3–H12 1.089 1.089 -0.003
C3–H13 1.090 1.090 0.011
C7–H14 1.082 1.082 -0.065
C7–H15 1.080 1.080 -0.032
N11–H16 1.009 1.009 -0.007

CO/C(Cc1ccncc1)=N/CC(C)C

Energy above the relaxed shape: 0.499 eV

Forces:
C1 0.456 -0.434 0.912
O2 0.665 1.133 -0.920
C3 0.225 -0.047 -0.156
C4 0.126 -0.292 0.373
C5 -1.461 -0.844 -1.797
C6 0.586 -0.065 3.045
C7 -1.014 -0.094 -1.858
N8 0.330 -0.105 0.979
C9 -3.145 0.474 -1.107
C10 1.907 0.485 0.653
N11 -0.719 0.688 1.190
C12 0.614 -1.316 -1.072
C13 1.785 -0.043 -0.423
C14 0.666 -0.271 -0.419
C15 -1.770 -1.659 -0.648
H16 0.188 -0.110 -0.209
H17 -0.173 -0.695 -0.037
H18 -0.826 0.153 -0.290
H19 0.189 0.241 0.281
H20 -0.030 -0.010 0.239
H21 0.355 0.083 -0.250
H22 0.451 0.108 -0.142
H23 1.305 -0.227 -0.019
H24 0.118 -0.136 0.095
H25 0.050 0.319 0.108
H26 -0.361 0.473 -0.020
H27 -1.040 0.876 -0.193
H28 -0.288 -0.151 0.581
H29 -0.605 0.192 -0.058
H30 0.148 -0.132 0.104
H31 0.840 0.576 0.967
H32 0.269 0.829 -0.057
H33 0.160 0.002 0.148

Positions:
C1 -0.801 -0.396 3.645
O2 -0.387 0.721 2.918
C3 0.347 0.467 1.799
C4 0.708 1.764 1.066
C5 -0.124 1.989 -0.141
C6 0.397 2.105 -1.466
C7 -0.433 2.248 -2.522
N8 -1.769 2.226 -2.472
C9 -2.242 2.047 -1.231
C10 -1.542 1.906 -0.075
N11 0.656 -0.720 1.473
C12 1.352 -0.984 0.277
C13 0.417 -1.612 -0.782
C14 -0.157 -2.933 -0.334
C15 1.215 -1.741 -2.098
H16 -1.367 -0.008 4.499
H17 -1.442 -0.978 3.009
H18 0.091 -0.966 3.994
H19 0.516 2.572 1.757
H20 1.760 1.762 0.776
H21 1.464 2.086 -1.578
H22 -0.066 2.335 -3.529
H23 -3.369 2.082 -1.173
H24 -2.076 1.824 0.860
H25 1.847 -0.137 -0.196
H26 2.141 -1.744 0.481
H27 -0.367 -0.924 -0.947
H28 -0.677 -2.786 0.589
H29 0.677 -3.650 -0.185
H30 -0.856 -3.309 -1.085
H31 0.533 -2.196 -2.896
H32 1.571 -0.822 -2.502
H33 2.044 -2.438 -1.999

Bond to hydrogen, length, relaxed length, force on H away from its neighbour:
C1–H16 1.096 1.085 -0.299
C1–H17 1.074 1.087 0.502
C1–H18 1.115 1.087 -0.830
C4–H19 1.080 1.089 0.326
C4–H20 1.091 1.088 -0.092
C6–H21 1.073 1.083 0.378
C7–H22 1.075 1.083 0.296
C9–H23 1.129 1.082 -1.311
C10–H24 1.080 1.082 0.034
C12–H25 1.089 1.094 0.224
C12–H26 1.114 1.093 -0.582
C13–H27 1.056 1.094 1.373
C14–H28 1.070 1.088 0.621
C14–H29 1.110 1.092 -0.586
C14–H30 1.093 1.090 -0.121
C15–H31 1.144 1.089 -1.404
C15–H32 1.065 1.091 0.827
C15–H33 1.088 1.092 0.134

CC[C@H]1N[C@H]1C(=O)O

Energy above the relaxed shape: 2.560 eV

Forces:
C1 0.696 -2.711 -0.854
C2 -1.119 0.908 5.099
C3 0.908 -1.568 -2.543
N4 3.103 0.279 0.177
C5 -3.037 -5.441 -4.237
C6 -0.086 0.941 -0.423
O7 -0.474 -0.182 0.223
O8 11.358 -7.575 -4.090
H9 -0.255 3.190 -1.145
H10 -0.734 -0.241 1.199
H11 0.801 0.031 -1.405
H12 1.289 0.017 -0.906
H13 -1.157 -0.976 -0.489
H14 -1.073 0.275 0.856
H15 0.013 2.618 3.107
H16 -0.103 2.386 0.858
H17 -10.131 8.048 4.576

Positions:
C1 0.088 1.153 -1.651
C2 0.931 1.001 -0.454
C3 1.103 -0.429 -0.002
N4 1.204 -1.025 1.343
C5 0.018 -1.200 0.710
C6 -1.274 -0.667 1.178
O7 -1.301 0.328 1.863
O8 -2.429 -1.271 0.720
H9 0.010 2.137 -1.852
H10 -0.884 0.710 -1.733
H11 0.564 0.607 -2.425
H12 0.258 1.412 0.396
H13 1.883 1.622 -0.410
H14 1.729 -1.002 -0.749
H15 1.043 -0.223 1.832
H16 -0.086 -2.312 0.297
H17 -3.008 -0.777 0.997

Bond to hydrogen, length, relaxed length, force on H away from its neighbour:
C1–H9 1.007 1.089 3.364
C1–H10 1.071 1.090 0.674
C1–H11 1.060 1.091 1.370
C2–H12 1.159 1.089 -1.406
C2–H13 1.137 1.092 -1.520
C3–H14 1.131 1.084 -1.299
N4–H15 0.953 1.018 3.795
C5–H16 1.191 1.080 -2.517
O8–H17 0.810 0.966 13.716

CC#C[C@H]1C=CCC[C@@H]1F

Energy above the relaxed shape: 0.410 eV

Forces:
C1 -1.617 -0.628 -1.302
C2 5.295 -2.617 1.207
C3 -4.471 2.857 -1.275
C4 0.329 -0.515 -1.734
C5 -0.469 0.077 1.292
C6 1.107 0.128 -0.513
C7 1.385 0.834 -0.927
C8 -2.069 0.737 0.082
C9 -1.785 -1.210 0.172
F10 -0.087 0.454 -0.033
H11 0.434 -0.239 0.592
H12 0.137 0.540 0.197
H13 -0.087 0.394 0.522
H14 0.084 -0.350 0.862
H15 0.014 -0.041 -0.357
H16 -0.656 -0.573 -0.197
H17 0.074 0.185 0.256
H18 -0.035 -0.316 0.428
H19 0.526 -0.585 0.432
H20 0.431 -0.167 -0.099
H21 1.460 1.032 0.394

Positions:
C1 3.456 -1.616 -0.036
C2 2.186 -0.902 -0.377
C3 1.239 -0.296 -0.675
C4 0.022 0.484 -0.988
C5 -1.173 -0.429 -1.186
C6 -2.204 -0.485 -0.316
C7 -2.306 0.340 0.924
C8 -0.888 0.945 1.260
C9 -0.228 1.549 0.038
F10 -1.094 2.466 -0.529
H11 3.333 -1.971 0.966
H12 4.353 -1.043 -0.183
H13 3.547 -2.490 -0.715
H14 0.174 1.004 -1.975
H15 -1.144 -1.114 -2.011
H16 -3.001 -1.149 -0.529
H17 -3.022 1.134 0.703
H18 -2.701 -0.225 1.746
H19 -0.254 0.178 1.638
H20 -1.067 1.715 2.023
H21 0.667 2.021 0.283

Bond to hydrogen, length, relaxed length, force on H away from its neighbour:
C1–H11 1.070 1.089 0.584
C1–H12 1.074 1.089 0.375
C1–H13 1.110 1.088 -0.636
C4–H14 1.126 1.094 -0.906
C5–H15 1.073 1.082 0.301
C6–H16 1.059 1.084 0.893
C7–H17 1.092 1.093 0.034
C7–H18 1.073 1.091 0.507
C8–H19 1.064 1.091 0.888
C8–H20 1.099 1.089 -0.256
C9–H21 1.041 1.090 1.816